Computed isomers (gas phase, 298.15 K)

C5H8FNO (±0.8 kJ/mol)

isomer: ΔH relative to the lowest isomer listed (kJ/mol)
- C/N=C(/CF)C(C)=O: 11.6
- C/N=C(\CF)C(C)=O: 0.0

C8H10OS (±0.8 kJ/mol)

- C#C/C=C\O[C@H](C=C)SC: 0.0
- C#C/C=C/O[C@H](C=C)SC: 2.2

C10H14O4 (±3 kJ/mol)

- CC(=O)O[C@H]1CCC(=O)[C@@H](C(C)=O)C1: 29.3
- CC(=O)C[C@H]1CC[C@H](CC(=O)O)C1=O: 0.0
- CC(=O)O[C@H]1C[C@H](C(C)=O)CCC1=O: 39.2
- COC(=O)[C@H]1CCC(=O)[C@H](C(C)=O)C1: 51.2

C8H8FNO2 (±0.9 kJ/mol)

- OCc1ccc(F)cc1/C=N/O: 0.0
- OCc1ccc(F)cc1/C=N\O: 14.0

C10H11F3N2O2 (±3 kJ/mol)

- CO/C(Cc1ccncc1)=N/COC(F)(F)F: 122.3
- Nc1ccc(CNC(=O)COC(F)(F)F)cc1: 0.0

C12H12N2O2 (±1.1 kJ/mol)

- N#C[C@H]1CC[C@@H](c2ccc([N+](=O)[O-])cc2)C1: 0.0
- N#C[C@H]1CC[C@H](c2ccc([N+](=O)[O-])cc2)C1: 2.6

C11H15BN2O5 (±1.2 kJ/mol)

- Nc1c(/C=N\O)cc(B(O)O)c2c1OCCC[C@H]2O: 13.9
- Nc1c(/C=N/O)cc(B(O)O)c2c1OCCC[C@H]2O: 0.0

C4H7F2NO2 (±1.7 kJ/mol)

- CO[C@H](CC(F)F)N=O: 351.3
- CCN(C(=O)O)C(F)F: 0.0